Reaction energies, calculated (isolated molecules, 298.15 K, ±0.03 eV)

reaction: type, heat of reaction (eV), ΔG (eV)
CC(=O)Nc1cc2ccc(F)cc2o1 + ClCl ⇌ CC(=O)Nc1cc2cc(Cl)c(F)cc2o1 + Cl: chlorination of the aromatic ring, -1.139, -1.117
Oc1cncc(C2CC2)c1 + ClCl ⇌ Oc1cc(C2CC2)cnc1Cl + Cl: chlorination of the aromatic ring, -1.430, -1.395
C#CC1CCN(SC)C1 + ClCl ⇌ C#CC1CCN(SC)C1Cl + Cl: chlorination of a saturated carbon, -1.465, -1.444
COC(=O)c1ccc2cccc(C(=O)O)c2c1 + C ⇌ COC(=O)c1ccc2cccc(C)c2c1 + O=CO: exchange of groups with methane, 0.289, 0.194
CC(=O)c1nc2c(s1)OCN2 + NO ⇌ CC(=NO)c1nc2c(s1)OCN2 + O: oxime formation, -0.448, -0.375
Fc1cc2cccc(Cc3ccccc3)c2[nH]1 + O[N+](=O)[O-] ⇌ O=[N+]([O-])c1c(F)[nH]c2c(Cc3ccccc3)cccc12 + O: nitration of the aromatic ring with nitric acid, -1.196, -1.125